# Calculated addition of hydrogen cyanide to the carbonyl group with C#N by substituent (isolated molecules, 298.15 K, ±0.02 eV)

| substituent | molecule | product | reaction enthalpy (eV) |
| --- | --- | --- | --- |
| bromo | CC(=O)NCC(=O)CBr | CC(=O)NCC(O)(C#N)CBr | -0.665 |
| dimethylphosphoryl | CC(=O)NCC(=O)CP(C)(C)=O | CC(=O)NCC(O)(C#N)CP(C)(C)=O | -0.562 |
| tert-butyl | CC(=O)NCC(=O)CC(C)(C)C | CC(=O)NCC(O)(C#N)CC(C)(C)C | -0.479 |
| fluoro | CC(=O)NCC(=O)CF | CC(=O)NCC(O)(C#N)CF | -0.663 |
| methylthio | CSCC(=O)CNC(C)=O | CSCC(O)(C#N)CNC(C)=O | -0.545 |
| acetoxy | CC(=O)NCC(=O)COC(C)=O | CC(=O)NCC(O)(C#N)COC(C)=O | -0.614 |
| methylperoxy | COOCC(=O)CNC(C)=O | COOCC(O)(C#N)CNC(C)=O | -0.590 |
| chloro | CC(=O)NCC(=O)CCl | CC(=O)NCC(O)(C#N)CCl | -0.672 |
| methoxy | COCC(=O)CNC(C)=O | COCC(O)(C#N)CNC(C)=O | -0.655 |
| cyano | CC(=O)NCC(=O)CC#N | CC(=O)NCC(O)(C#N)CC#N | -0.632 |
| methyl | CCC(=O)CNC(C)=O | CCC(O)(C#N)CNC(C)=O | -0.568 |
| hydroxy | CC(=O)NCC(=O)CO | CC(=O)NCC(O)(C#N)CO | -0.689 |
| acetamido | CC(=O)NCC(=O)CNC(C)=O | CC(=O)NCC(O)(C#N)CNC(C)=O | -0.674 |
| phosphono | CC(=O)NCC(=O)CP(=O)(O)O | CC(=O)NCC(O)(C#N)CP(=O)(O)O | -0.436 |
| cyclopropyl | CC(=O)NCC(=O)CC1CC1 | CC(=O)NCC(O)(C#N)CC1CC1 | -0.599 |
| azidocarbonyl | CC(=O)NCC(=O)CC(=O)N=[N+]=[N-] | CC(=O)NCC(O)(C#N)CC(=O)N=[N+]=[N-] | -0.625 |
| trifluoromethyl | CC(=O)NCC(=O)CC(F)(F)F | CC(=O)NCC(O)(C#N)CC(F)(F)F | -0.570 |
| H | CC(=O)CNC(C)=O | CC(=O)NCC(C)(O)C#N | -0.556 |
| ethyl | CCCC(=O)CNC(C)=O | CCCC(O)(C#N)CNC(C)=O | -0.536 |
| dimethoxyphosphoryl | COP(=O)(CC(=O)CNC(C)=O)OC | COP(=O)(CC(O)(C#N)CNC(C)=O)OC | -0.510 |